**Isomers, calculated (isolated molecules, 298.15 K)**

C7H12S (±0.18 kcal/mol)

| isomer | relative enthalpy (kcal/mol) |
| --- | --- |
| C1CC[C@@H]2S[C@@H]2CC1 | 0.0 |
| C1CC[C@@H]2S[C@H]2CC1 | 11.2 |

C7H10N2O (±0.5 kcal/mol)

| isomer | relative enthalpy (kcal/mol) |
| --- | --- |
| C#CC[N@@]1C[C@@H]1NC(C)=O | 73.5 |
| NC[C@@H]1CN1c1ccco1 | 58.5 |
| CC(=O)CN1C=CNC=C1 | 48.5 |
| N#C[C@@H]1CCC[C@H]1C(N)=O | 0.0 |
| CC(=O)N[C@@H]1C[C@@H]1CC#N | 25.1 |
| CC(=O)NN1C=CC=CC1 | 46.3 |
| CC(=O)NC1C=CNC=C1 | 18.5 |
| N#C[C@@H]1CC[C@@H](C(N)=O)C1 | 0.1 |